## Acidities, calculated (gas phase, 298.15 K, from a machine-learned potential, ±2 kJ/mol)

### CCc1ccc(S(C)(=O)=O)[nH]1

ion formed                     atom  deprotonation enthalpy (kJ/mol)
CCc1ccc(S(C)(=O)=O)[n-]1       N     1415.4
[CH2-]S(=O)(=O)c1ccc(CC)[nH]1  C     1526.2

### CCc1ccc(SC)[nH]1

ion formed        atom  deprotonation enthalpy (kJ/mol)
CCc1ccc(SC)[n-]1  N     1458.7

### CCc1ccc([N+](=O)[O-])[nH]1

ion formed                  atom  deprotonation enthalpy (kJ/mol)
CCc1ccc([N+](=O)[O-])[n-]1  N     1408.5

### CCc1ccc[nH]1

ion formed    atom  deprotonation enthalpy (kJ/mol)
CCc1ccc[n-]1  N     1498.1

### CN(C)c1ccc(-c2ccccc2)[nH]1

ion formed                  atom  deprotonation enthalpy (kJ/mol)
CN(C)c1ccc(-c2ccccc2)[n-]1  N     1447.7

### CN(C)c1ccc(-c2cccs2)[nH]1

ion formed                 atom  deprotonation enthalpy (kJ/mol)
CN(C)c1ccc(-c2cccs2)[n-]1  N     1441.7

### CN(C)c1ccc(C#N)[nH]1

ion formed            atom  deprotonation enthalpy (kJ/mol)
CN(C)c1ccc(C#N)[n-]1  N     1410.2

### CN(C)c1ccc(C(C)(C)C)[nH]1

ion formed                 atom  deprotonation enthalpy (kJ/mol)
CN(C)c1ccc(C(C)(C)C)[n-]1  N     1476.2

### CN(C)c1ccc(C(F)(F)F)[nH]1

ion formed                 atom  deprotonation enthalpy (kJ/mol)
CN(C)c1ccc(C(F)(F)F)[n-]1  N     1426.7

### CN(C)c1ccc(CN)[nH]1

ion formed           atom  deprotonation enthalpy (kJ/mol)
CN(C)c1ccc(CN)[n-]1  N     1473.3

### CN(C)c1ccc(Cc2ccccc2)[nH]1

ion formed                  atom  deprotonation enthalpy (kJ/mol)
CN(C)c1ccc(Cc2ccccc2)[n-]1  N     1470.9

### CN(C)c1ccc(Cl)[nH]1

ion formed           atom  deprotonation enthalpy (kJ/mol)
CN(C)c1ccc(Cl)[n-]1  N     1443.0